Effects of one substituent (computed, gas phase, 298.15 K, from a machine-learned potential, ±0.03 eV):

Bond dissociation enthalpy:

| substituent | molecule | product | bond dissociation enthalpy (eV) |
| --- | --- | --- | --- |
| methoxycarbonyl | C#CCNS(=O)(=O)c1cccc(C(=O)OC)c1 | C#CCN[S](=O)=O + COC(=O)c1c[c]ccc1 | 3.695 |
| H | C#CCNS(=O)(=O)c1ccccc1 | C#CCN[S](=O)=O + [c]1ccccc1 | 3.697 |
| vinyl | C#CCNS(=O)(=O)c1cccc(C=C)c1 | C#CCN[S](=O)=O + C=Cc1c[c]ccc1 | 3.704 |
| ethyl | C#CCNS(=O)(=O)c1cccc(CC)c1 | C#CCN[S](=O)=O + CCc1c[c]ccc1 | 3.719 |
| isopropyl | C#CCNS(=O)(=O)c1cccc(C(C)C)c1 | C#CCN[S](=O)=O + CC(C)c1c[c]ccc1 | 3.731 |

Loss of water:

| substituent | molecule | product | reaction enthalpy (eV) |
| --- | --- | --- | --- |
| dimethylphosphino | CP(C)CC(CN)CO | C=C(CN)CP(C)C + O | 0.370 |
| 4-methylphenyl | Cc1ccc(CC(CN)CO)cc1 | C=C(CN)Cc1ccc(C)cc1 + O | 0.401 |
| methoxymethyl | COCCC(CN)CO | C=C(CN)CCOC + O | 0.402 |
| chloromethyl | NCC(CO)CCCl | C=C(CN)CCCl + O | 0.404 |
| dimethylamino | CN(C)CC(CN)CO | C=C(CN)CN(C)C + O | 0.430 |

Proton affinity:

| substituent | molecule | product | proton affinity (eV) |
| --- | --- | --- | --- |
| nitro | C=Cc1ccc2ccc([N+](=O)[O-])nc2c1 | C=Cc1ccc2ccc([N+](=O)[O-])[nH+]c2c1 | 9.427 |
| trifluoromethyl | C=Cc1ccc2ccc(C(F)(F)F)nc2c1 | C=Cc1ccc2ccc(C(F)(F)F)[nH+]c2c1 | 9.569 |
| methylsulfonyl | C=Cc1ccc2ccc(S(C)(=O)=O)nc2c1 | C=Cc1ccc2ccc(S(C)(=O)=O)[nH+]c2c1 | 9.662 |
| methoxycarbonyl | C=Cc1ccc2ccc(C(=O)OC)nc2c1 | C=Cc1ccc2ccc(C(=O)OC)[nH+]c2c1 | 10.073 |
| aminomethyl | C=Cc1ccc2ccc(CN)nc2c1 | C=Cc1ccc2ccc(CN)[nH+]c2c1 | 10.392 |